Reaction enthalpies from bond strengths (calculated, gas phase, 298.15 K, bond dissociation enthalpies in kcal/mol, from a machine-learned potential, ±0.6 kcal/mol)

C=C(C)C1C=C1c1ccc(Cl)cc1 + F (hydrogen fluoride) -> C=C(C)C1C=C1F + Clc1ccccc1 (chlorobenzene): ΔH 25.7 kcal/mol
  broken: C-C in C=C(C)C1C=C1c1ccc(Cl)cc1 114.3, F-H in F (hydrogen fluoride) 136.3
  formed: C-F in C=C(C)C1C=C1F 111.5, C-H in Clc1ccccc1 (chlorobenzene) 113.4